## Interaction energies (computed, isolated molecules, molecules kept rigid in the shapes that they have in contact, zero with the same shapes far apart, from a machine-learned potential, ±0.4 kJ/mol)

### CP(C)[SiH2]CBr and NC=O, Si···O

distance (Å),energy (kJ/mol)
2.75,-27.0
2.95,-37.8
3.15,-40.5
3.35,-38.9
3.55,-35.3
3.85,-28.7
4.15,-22.6
4.65,-14.7
5.15,-9.5
6.15,-4.3
7.15,-2.2
9.15,-0.8

### C[C@@H](C=O)CO and Fc1ccccc1, C···C

distance (Å),energy (kJ/mol)
3.12,-7.3
3.32,-17.7
3.52,-19.9
3.72,-18.7
3.92,-16.2
4.22,-12.3
4.52,-9.1
5.02,-5.6
5.52,-3.5
6.52,-1.6
7.52,-0.9
9.52,-0.3

### C=CC=C and CC(=O)O, C···H

distance (Å),energy (kJ/mol)
1.92,-9.2
2.12,-18.1
2.32,-20.2
2.52,-19.1
2.72,-16.7
3.02,-12.8
3.32,-9.4
3.82,-5.4
4.32,-3.2
5.32,-1.1
6.32,-0.5
8.32,-0.1

### CP(C)BCBr and c1ccsc1, Br···C

distance (Å),energy (kJ/mol)
3.35,-15.7
3.55,-20.7
3.75,-22.0
3.95,-21.3
4.15,-19.6
4.45,-16.7
4.75,-13.9
5.25,-10.1
5.75,-7.2
6.75,-3.3
7.75,-1.5
9.75,-0.3

### CCCCl and O=c1cc[nH]c(=O)[nH]1, Cl···H

distance (Å),energy (kJ/mol)
1.96,-12.8
2.16,-28.4
2.36,-31.8
2.56,-29.9
2.76,-26.2
3.06,-20.3
3.36,-15.4
3.86,-9.8
4.36,-6.4
5.36,-3.2
6.36,-1.8
8.36,-0.8

### NC(=S)NS and CC(=O)O, S···H

distance (Å),energy (kJ/mol)
1.80,-24.0
2.00,-60.0
2.20,-67.9
2.40,-63.8
2.60,-55.3
2.90,-41.9
3.20,-30.8
3.70,-18.5
4.20,-11.5
5.20,-5.1
6.20,-2.5
8.20,-1.0